Heats of reaction, computed (isolated molecules, 298.15 K, from a machine-learned potential, ±0.03 eV)

{"reaction": "C=CNC(C#N)C(=O)O + hydrogen bromide (Br) → CC(Br)NC(C#N)C(=O)O", "type": "addition of hydrogen bromide to the C=C bond", "reaction_enthalpy_ev": -0.805, "delta_g_ev": -0.327}
{"reaction": "C#CC1CCCC(F)C1 + hydrogen ([H][H]) → C=CC1CCCC(F)C1", "type": "hydrogenation of the C#C bond to C=C", "reaction_enthalpy_ev": -1.740, "delta_g_ev": -1.360}